Bond lengths and angles, calculated (isolated molecules, atoms numbered as in the SMILES, hydrogens last):

N[C@@H]1[C@@H](/C=N/O)[C@H](S(N)(=O)=O)SC[C@@H]1O

bond: length (Å)
N1-C2: 1.458
C2-C3: 1.549
C3-C4: 1.500
C4=N5: 1.273
N5-O6: 1.399
C3-C7: 1.543
C7-S8: 1.806
S8-N9: 1.626
S8=O10: 1.426
S8=O11: 1.431
C7-S12: 1.800
S12-C13: 1.809
C13-C14: 1.523
C14-O15: 1.408
C14-C2: 1.533
N1-H16: 1.009
N1-H17: 1.012
C2-H18: 1.092
C3-H19: 1.092
C4-H20: 1.088
O6-H21: 0.960
C7-H22: 1.092
N9-H23: 1.009
N9-H24: 1.010
C13-H25: 1.088
C13-H26: 1.088
C14-H27: 1.091
O15-H28: 0.969

angle: value (degrees)
N1-C2-C3: 116.3
N1-C2-C14: 107.9
C3-C2-C14: 113.7
C2-C3-C4: 110.0
C2-C3-C7: 116.2
C4-C3-C7: 107.7
C3-C4-N5: 118.3
C4-N5-O6: 110.7
C3-C7-S8: 113.4
C3-C7-S12: 114.9
S8-C7-S12: 111.7
C7-S8-N9: 105.7
C7-S8-O10: 106.9
C7-S8-O11: 108.8

N[C@@H]1[C@@H](/C=N\O)[C@H](S(N)(=O)=O)SC[C@@H]1O

bond: length (Å)
N1-C2: 1.459
C2-C3: 1.542
C3-C4: 1.507
C4=N5: 1.276
N5-O6: 1.403
C3-C7: 1.543
C7-S8: 1.798
S8-N9: 1.636
S8=O10: 1.435
S8=O11: 1.429
C7-S12: 1.798
S12-C13: 1.808
C13-C14: 1.522
C14-O15: 1.409
C14-C2: 1.534
N1-H16: 1.012
N1-H17: 1.010
C2-H18: 1.093
C3-H19: 1.094
C4-H20: 1.083
O6-H21: 0.960
C7-H22: 1.089
N9-H23: 1.009
N9-H24: 1.009
C13-H25: 1.089
C13-H26: 1.089
C14-H27: 1.091
O15-H28: 0.969

angle: value (degrees)
N1-C2-C3: 116.4
N1-C2-C14: 107.8
C3-C2-C14: 113.6
C2-C3-C4: 109.5
C2-C3-C7: 116.6
C4-C3-C7: 108.0
C3-C4-N5: 126.0
C4-N5-O6: 111.0
C3-C7-S8: 112.9
C3-C7-S12: 115.0
S8-C7-S12: 111.6
C7-S8-N9: 101.4
C7-S8-O10: 109.1
C7-S8-O11: 108.0

N[C@@H]1[C@@H](/C=N\O)[C@H](S(N)(=O)=O)SC[C@H]1O

bond: length (Å)
N1-C2: 1.460
C2-C3: 1.547
C3-C4: 1.502
C4=N5: 1.275
N5-O6: 1.412
C3-C7: 1.535
C7-S8: 1.798
S8-N9: 1.632
S8=O10: 1.428
S8=O11: 1.425
C7-S12: 1.811
S12-C13: 1.802
C13-C14: 1.511
C14-O15: 1.409
C14-C2: 1.526
N1-H16: 1.011
N1-H17: 1.014
C2-H18: 1.095
C3-H19: 1.089
C4-H20: 1.083
O6-H21: 0.960
C7-H22: 1.095
N9-H23: 1.008
N9-H24: 1.009
C13-H25: 1.089
C13-H26: 1.091
C14-H27: 1.099
O15-H28: 0.967

angle: value (degrees)
N1-C2-C3: 113.7
N1-C2-C14: 107.0
C3-C2-C14: 112.1
C2-C3-C4: 108.0
C2-C3-C7: 111.3
C4-C3-C7: 112.0
C3-C4-N5: 127.0
C4-N5-O6: 111.8
C3-C7-S8: 112.0
C3-C7-S12: 113.0
S8-C7-S12: 107.5
C7-S8-N9: 103.1
C7-S8-O10: 106.3
C7-S8-O11: 107.9

N[C@@H]1[C@H](/C=N/O)[C@H](S(N)(=O)=O)SC[C@@H]1O

bond: length (Å)
N1-C2: 1.457
C2-C3: 1.544
C3-C4: 1.499
C4=N5: 1.274
N5-O6: 1.398
C3-C7: 1.546
C7-S8: 1.807
S8-N9: 1.625
S8=O10: 1.427
S8=O11: 1.431
C7-S12: 1.804
S12-C13: 1.808
C13-C14: 1.522
C14-O15: 1.407
C14-C2: 1.533
N1-H16: 1.008
N1-H17: 1.012
C2-H18: 1.092
C3-H19: 1.093
C4-H20: 1.085
O6-H21: 0.960
C7-H22: 1.092
N9-H23: 1.010
N9-H24: 1.009
C13-H25: 1.088
C13-H26: 1.089
C14-H27: 1.092
O15-H28: 0.969

angle: value (degrees)
N1-C2-C3: 118.0
N1-C2-C14: 108.3
C3-C2-C14: 112.0
C2-C3-C4: 110.9
C2-C3-C7: 116.7
C4-C3-C7: 112.9
C3-C4-N5: 117.4
C4-N5-O6: 110.8
C3-C7-S8: 116.9
C3-C7-S12: 112.7
S8-C7-S12: 110.6
C7-S8-N9: 105.5
C7-S8-O10: 107.7
C7-S8-O11: 108.5

N[C@@H]1[C@@H](B(O)O)[C@@H](S)[C@@](Cl)(CCO)O[C@H]1S

bond: length (Å)
N1-C2: 1.460
C2-C3: 1.529
C3-B4: 1.593
B4-O5: 1.353
B4-O6: 1.364
C3-C7: 1.530
C7-S8: 1.831
C7-C9: 1.533
C9-Cl10: 1.838
C9-C11: 1.517
C11-C12: 1.520
C12-O13: 1.418
C9-O14: 1.397
O14-C15: 1.425
C15-S16: 1.799
C15-C2: 1.530
N1-H17: 1.015
N1-H18: 1.013
C2-H19: 1.094
C3-H20: 1.100
O5-H21: 0.974
O6-H22: 0.960
C7-H23: 1.088
S8-H24: 1.339
C11-H25: 1.090
C11-H26: 1.089
C12-H27: 1.093
C12-H28: 1.087
O13-H29: 0.959
C15-H30: 1.095
S16-H31: 1.340

angle: value (degrees)
N1-C2-C3: 109.6
N1-C2-C15: 113.0
C3-C2-C15: 109.8
C2-C3-B4: 114.1
C2-C3-C7: 110.3
B4-C3-C7: 111.9
C3-B4-O5: 122.6
C3-B4-O6: 116.9
O5-B4-O6: 120.4
C3-C7-S8: 111.6
C3-C7-C9: 111.5
S8-C7-C9: 110.8
C7-C9-Cl10: 106.6
C7-C9-C11: 116.7

N[C@@H]1[C@@H](B(O)O)[C@@H](S)[C@](Cl)(CCO)O[C@H]1S

bond: length (Å)
N1-C2: 1.462
C2-C3: 1.539
C3-B4: 1.616
B4-O5: 1.348
B4-O6: 1.361
C3-C7: 1.539
C7-S8: 1.823
C7-C9: 1.538
C9-Cl10: 1.795
C9-C11: 1.532
C11-C12: 1.524
C12-O13: 1.417
C9-O14: 1.412
O14-C15: 1.426
C15-S16: 1.800
C15-C2: 1.531
N1-H17: 1.013
N1-H18: 1.015
C2-H19: 1.092
C3-H20: 1.099
O5-H21: 0.974
O6-H22: 0.958
C7-H23: 1.091
S8-H24: 1.336
C11-H25: 1.090
C11-H26: 1.091
C12-H27: 1.091
C12-H28: 1.088
O13-H29: 0.961
C15-H30: 1.096
S16-H31: 1.340

angle: value (degrees)
N1-C2-C3: 109.4
N1-C2-C15: 111.2
C3-C2-C15: 110.8
C2-C3-B4: 113.6
C2-C3-C7: 110.7
B4-C3-C7: 115.0
C3-B4-O5: 120.0
C3-B4-O6: 122.9
O5-B4-O6: 117.0
C3-C7-S8: 106.5
C3-C7-C9: 110.3
S8-C7-C9: 114.2
C7-C9-Cl10: 110.1
C7-C9-C11: 111.9